## Bonds broken and formed, calculated (gas phase, 298.15 K, bond dissociation enthalpies in kJ/mol, from a machine-learned potential, ±2 kJ/mol)

C=CC=CCC=O + CCl -> C=CC + O=CCC=CCl
Broken: C-C in C=CC=CCC=O 485, C-Cl in CCl 350
Formed: C-C in C=CC 423, C-Cl in O=CCC=CCl 402
ΔH = 835 - 825 = 10 kJ/mol

C=C(C)COB(O)O + [H][H] -> C + C=CCOB(O)O
Broken: C-C in C=C(C)COB(O)O 423, H-H in [H][H] 435
Formed: C-H in C 438, C-H in C=CCOB(O)O 458
ΔH = 858 - 896 = -38 kJ/mol